Heats of reaction (computed, gas phase, 298.15 K, ±0.6 kcal/mol):

reaction: reaction enthalpy (kcal/mol); Gibbs energy of reaction (kcal/mol)
- CC(=O)OCOC=O + CC(N)O -> CC(=O)OCOC(=O)C(N)O + C: -6.8; -4.3
- CSC1CN(C)C(=O)C1Cl + Cl -> CSC1CC(=O)N(C)C1 + ClCl: 27.4; 26.8
- O=[N+]([O-])C1CC=CC1 + Cl -> O=[N+]([O-])C1CCC(Cl)C1: -15.1; -3.9